Proton affinities of NCCC(Br)CCC(=O)O, calculated (isolated molecules, 298.15 K, machine-learned potential, ±2 kJ/mol)

ion formed: atom | proton affinity (kJ/mol)
[NH3+]CCC(Br)CCC(=O)O: N | 960